## Acidities (computed, isolated molecules, 298.15 K, machine-learned potential, ±2 kJ/mol)

### CC(C)C=CCC(=O)O

ion formed: atom; deprotonation enthalpy (kJ/mol)
- CC(C)C=CCC(=O)[O-]: O; 1438
- CC(C)C=C[CH-]C(=O)O: C; 1479

### CC(C)C=CCCN

- CC(C)C=CCC[NH-]: N; 1650

### CC(C)C=CCS(C)(=O)=O

- CC(C)C=C[CH-]S(C)(=O)=O: C; 1488
- [CH2-]S(=O)(=O)CC=CC(C)C: C; 1531